Bond dissociation enthalpy by substituent, calculated (isolated molecules, 298.15 K, ±0.03 eV)

| substituent | molecule | product | bond dissociation enthalpy (eV) |
| --- | --- | --- | --- |
| ethynyl | C#CCCCCCC(=O)OC | C#CC[CH]CCCC(=O)OC + [H] | 4.348 |
| hydroxymethyl | COC(=O)CCCCCCO | COC(=O)CCC[CH]CCO + [H] | 4.143 |
| aminomethyl | COC(=O)CCCCCCN | COC(=O)CCC[CH]CCN + [H] | 4.270 |
| isopropyl | COC(=O)CCCCCC(C)C | COC(=O)CCC[CH]CC(C)C + [H] | 4.258 |
| methoxycarbonyl | COC(=O)CCCCCC(=O)OC | COC(=O)C[CH]CCCC(=O)OC + [H] | 4.322 |

| substituent | molecule | product | bond dissociation enthalpy (eV) |
| --- | --- | --- | --- |
| phenyl | O=S(=O)(NCF)c1cccc(-c2ccccc2)c1 | O=[S](=O)NCF + [c]1cccc(-c2ccccc2)c1 | 3.743 |
| methoxy | COc1cccc(S(=O)(=O)NCF)c1 | COc1c[c]ccc1 + O=[S](=O)NCF | 3.742 |
| mercapto | O=S(=O)(NCF)c1cccc(S)c1 | O=[S](=O)NCF + Sc1c[c]ccc1 | 3.707 |
| hydroxy | O=S(=O)(NCF)c1cccc(O)c1 | O=[S](=O)NCF + Oc1c[c]ccc1 | 3.727 |
| H | O=S(=O)(NCF)c1ccccc1 | O=[S](=O)NCF + [c]1ccccc1 | 3.721 |

| substituent | molecule | product | bond dissociation enthalpy (eV) |
| --- | --- | --- | --- |
| nitro | O=C(OCS)c1cccc([N+](=O)[O-])c1 | O=C(OCS)c1cc[c]c([N+](=O)[O-])c1 + [H] | 5.019 |
| fluoro | O=C(OCS)c1cccc(F)c1 | O=C(OCS)c1cc[c]c(F)c1 + [H] | 5.004 |
| carboxy | O=C(O)c1cccc(C(=O)OCS)c1 | O=C(O)c1[c]ccc(C(=O)OCS)c1 + [H] | 4.950 |
| isopropyl | CC(C)c1cccc(C(=O)OCS)c1 | CC(C)c1[c]ccc(C(=O)OCS)c1 + [H] | 4.884 |
| trifluoromethyl | O=C(OCS)c1cccc(C(F)(F)F)c1 | O=C(OCS)c1cc[c]c(C(F)(F)F)c1 + [H] | 4.959 |